Calculated positions (Å), relaxed positions (Å), forces (eV/Å, ±0.009) and work on the way back, half of force times distance (eV), distorted molecules. Atoms in the order of the SMILES, hydrogens last

# Fc1ccc(CC=C=CS)cc1

atom x y z x0 y0 z0 Fx Fy Fz work
F1 1.420 -0.152 -4.267 1.299 -0.170 -4.210 -0.163 0.289 2.593 0.081
C2 0.967 -0.323 -2.922 0.844 -0.397 -2.966 -2.056 -2.310 -1.478 0.244
C3 -0.174 -1.204 -2.848 -0.242 -1.232 -2.792 1.205 1.396 4.609 0.069
C4 -0.646 -1.451 -1.395 -0.702 -1.460 -1.497 -1.257 -1.595 -6.704 0.384
C5 -0.002 -0.968 -0.350 -0.087 -0.864 -0.400 0.013 3.557 2.650 0.118
C6 -0.568 -1.035 1.077 -0.597 -1.082 1.003 -2.384 -1.642 -2.832 0.178
C7 -1.272 0.226 1.522 -1.295 0.150 1.527 -2.538 -3.235 -3.770 0.143
C8 -0.770 0.845 2.477 -0.803 0.917 2.465 0.581 2.350 2.012 0.063
C9 -0.319 1.671 3.338 -0.265 1.697 3.365 2.017 2.284 0.050 0.085
S10 0.854 3.061 3.003 0.821 3.050 3.025 -0.945 -1.258 -2.354 -0.003
C11 0.972 0.054 -0.491 1.006 -0.024 -0.619 -5.090 -6.186 -14.032 1.053
C12 1.604 0.259 -1.789 1.483 0.214 -1.900 -3.805 -1.698 -0.581 0.301
H13 -0.718 -1.657 -3.660 -0.709 -1.691 -3.650 0.271 0.193 -0.181 -0.003
H14 -1.580 -2.072 -1.377 -1.548 -2.116 -1.344 1.126 0.548 0.527 0.015
H15 0.310 -1.203 1.591 0.230 -1.330 1.668 1.224 -0.627 2.101 0.072
H16 -1.296 -1.926 1.039 -1.291 -1.923 1.010 1.177 1.157 0.679 -0.005
H17 -2.290 0.458 1.066 -2.236 0.420 1.057 1.558 -0.101 0.524 0.042
H18 -0.530 1.656 4.357 -0.462 1.566 4.420 -0.334 -0.267 1.521 0.049
H19 0.811 2.912 1.547 0.727 2.972 1.693 0.082 0.269 2.370 0.178
H20 1.471 0.366 0.142 1.491 0.448 0.227 7.656 5.533 11.618 0.797
H21 2.331 0.905 -2.155 2.333 0.856 -2.082 1.661 1.346 0.676 -0.007

Sum of the work: 3.852 eV. Energy above the relaxed shape: 3.731 eV

# CSC(=O)CC1CCC1

atom x y z x0 y0 z0 Fx Fy Fz work
C1 -0.621 1.413 3.699 -0.621 1.413 3.699 -0.028 0.019 -0.028 0.000
S2 -0.410 -0.133 2.807 -0.410 -0.133 2.807 0.017 -0.030 -0.022 0.000
C3 -0.890 0.419 1.196 -0.890 0.419 1.196 -0.374 -0.076 -0.099 0.000
O4 -1.207 1.561 0.965 -1.207 1.561 0.965 0.065 0.009 0.009 0.000
C5 -0.871 -0.671 0.147 -0.871 -0.671 0.147 -3.234 -0.728 -0.725 0.000
C6 -0.192 -0.200 -1.122 -0.192 -0.200 -1.122 -0.406 -0.129 -0.081 0.000
C7 0.013 -1.212 -2.269 0.013 -1.212 -2.269 0.033 0.019 0.008 0.000
C8 1.374 -0.536 -2.551 1.374 -0.536 -2.551 -0.046 0.015 0.018 0.000
C9 1.336 0.024 -1.112 1.336 0.024 -1.112 0.088 -0.007 0.065 0.000
H10 0.070 2.159 3.319 0.070 2.159 3.319 0.001 0.005 0.003 0.000
H11 -1.641 1.769 3.581 -1.641 1.769 3.581 0.029 -0.013 0.005 0.000
H12 -0.413 1.205 4.745 -0.413 1.205 4.745 0.008 -0.007 0.004 0.000
H13 -0.377 -1.561 0.543 -0.377 -1.561 0.543 -0.283 -0.094 -0.055 0.000
H14 -2.226 -1.012 -0.117 -1.913 -0.933 -0.055 4.135 1.025 0.857 0.714
H15 -0.691 0.695 -1.492 -0.691 0.695 -1.492 -0.002 0.019 0.001 0.000
H16 0.155 -2.219 -1.874 0.155 -2.219 -1.874 -0.007 -0.005 0.012 0.000
H17 -0.727 -1.242 -3.065 -0.727 -1.242 -3.065 -0.009 0.009 0.009 0.000
H18 1.270 0.262 -3.285 1.270 0.262 -3.285 0.007 -0.001 0.007 0.000
H19 2.210 -1.171 -2.830 2.210 -1.171 -2.830 0.009 -0.004 0.007 0.000
H20 1.703 1.033 -0.937 1.703 1.033 -0.937 -0.023 -0.019 0.007 0.000
H21 1.820 -0.660 -0.412 1.820 -0.660 -0.412 0.020 -0.003 -0.001 0.000

Sum of the work: 0.714 eV. Energy above the relaxed shape: 0.969 eV

# CC(=O)C/C=C/C=N\C=O

atom x y z x0 y0 z0 Fx Fy Fz work
C1 2.906 0.411 -2.029 2.923 0.399 -2.043 1.570 -0.821 -0.715 0.023
C2 1.703 0.936 -1.420 1.670 0.955 -1.420 -3.190 2.612 0.151 0.077
O3 1.036 1.856 -1.939 1.024 1.836 -1.938 1.363 -1.769 0.855 0.010
C4 1.243 0.362 -0.069 1.270 0.350 -0.083 1.325 -0.282 -0.380 0.022
C5 -0.117 0.726 0.369 -0.112 0.716 0.332 0.792 -1.357 -0.492 0.018
C6 -1.011 -0.155 0.784 -1.021 -0.164 0.768 -0.880 -1.485 0.295 0.009
C7 -2.372 0.261 1.169 -2.350 0.282 1.166 1.874 0.168 -0.508 0.023
N8 -3.314 -0.458 1.577 -3.314 -0.448 1.577 -1.324 -0.893 0.578 -0.004
C9 -3.192 -1.833 1.777 -3.164 -1.820 1.766 1.261 -0.220 0.027 0.016
O10 -2.439 -2.368 2.568 -2.467 -2.331 2.609 -0.533 0.432 -0.119 0.013
H11 3.247 1.026 -2.869 3.235 1.026 -2.871 -0.263 -0.189 0.253 0.001
H12 3.728 0.299 -1.313 3.719 0.320 -1.302 -0.179 0.117 0.032 0.002
H13 2.703 -0.610 -2.373 2.720 -0.609 -2.406 0.019 0.152 -0.094 0.002
H14 2.008 0.728 0.634 1.996 0.728 0.647 -0.189 0.048 0.070 0.002
H15 1.397 -0.716 -0.082 1.407 -0.732 -0.113 -0.108 -0.139 0.015 0.000
H16 -0.375 1.712 0.240 -0.378 1.765 0.261 -0.609 2.243 -0.036 0.060
H17 -0.779 -1.232 0.817 -0.787 -1.218 0.847 -0.041 0.617 0.122 0.006
H18 -2.518 1.313 1.068 -2.540 1.351 1.089 -0.415 0.760 0.045 0.019
H19 -3.817 -2.432 1.119 -3.827 -2.408 1.115 -0.469 0.004 -0.097 0.003

Sum of the work: 0.303 eV. Energy above the relaxed shape: 0.297 eV

# C=CC/C=N/OC(=O)CC1CCC1

atom x y z x0 y0 z0 Fx Fy Fz work
C1 0.629 2.367 -5.640 0.646 2.421 -5.619 0.335 3.065 0.239 0.088
C2 0.080 1.606 -4.732 0.032 1.652 -4.722 -1.899 2.630 1.744 0.115
C3 -0.798 2.187 -3.581 -0.785 2.185 -3.579 0.993 -1.683 -1.858 0.006
C4 -0.180 1.846 -2.312 -0.159 1.843 -2.266 0.867 -2.177 4.505 0.116
N5 -0.723 0.990 -1.435 -0.790 1.083 -1.463 -1.417 2.024 -4.022 0.198
O6 -0.018 0.859 -0.314 0.001 0.887 -0.303 2.680 0.908 1.200 0.045
C7 -0.586 0.099 0.663 -0.598 0.059 0.610 -0.215 -0.650 -1.247 0.047
O8 -1.630 -0.429 0.492 -1.661 -0.464 0.464 -1.282 -0.541 0.409 0.024
C9 0.310 -0.072 1.821 0.303 -0.067 1.811 0.338 2.551 0.837 0.001
C10 -0.226 -1.058 2.800 -0.213 -1.078 2.807 -0.640 -0.600 1.265 0.006
C11 -0.223 -2.614 2.460 -0.193 -2.576 2.434 0.572 1.189 -0.750 0.041
C12 0.188 -2.822 3.967 0.196 -2.883 3.897 1.328 -3.231 -1.345 0.151
C13 0.665 -1.400 4.026 0.673 -1.419 4.025 -0.560 0.586 0.570 -0.008
H14 1.240 1.963 -6.397 1.223 1.993 -6.425 0.484 -0.246 -0.888 0.005
H15 0.560 3.516 -5.538 0.576 3.500 -5.572 0.118 -2.020 -0.382 0.024
H16 0.113 0.595 -4.767 0.115 0.574 -4.788 0.313 -3.027 -0.132 0.033
H17 -0.855 3.218 -3.744 -0.862 3.271 -3.665 0.125 1.717 0.052 0.047
H18 -1.797 1.821 -3.707 -1.791 1.767 -3.593 -0.511 -0.517 0.371 0.034
H19 0.848 2.189 -1.991 0.830 2.223 -2.023 -1.114 0.152 -0.755 0.025
H20 0.431 1.009 2.266 0.393 0.924 2.265 -0.130 -1.949 -0.491 0.086
H21 1.297 -0.342 1.467 1.302 -0.338 1.465 0.245 -0.101 -0.086 0.000
H22 -1.229 -0.748 3.212 -1.214 -0.800 3.135 0.885 -0.351 -0.740 0.044
H23 -1.134 -3.008 1.998 -1.106 -3.007 2.033 0.039 -0.047 0.603 0.011
H24 0.588 -2.826 1.699 0.633 -2.793 1.755 -0.516 0.171 1.120 0.023
H25 0.997 -3.668 4.102 0.920 -3.673 4.078 -1.582 1.635 0.008 0.057
H26 -0.685 -3.083 4.553 -0.686 -3.063 4.510 -0.032 0.217 0.274 -0.004
H27 0.474 -0.882 4.970 0.487 -0.894 4.959 0.038 0.153 -0.241 0.001
H28 1.715 -1.349 3.812 1.730 -1.331 3.768 0.539 0.143 -0.262 0.011

Sum of the work: 1.226 eV. Energy above the relaxed shape: 1.244 eV